**Computed geometry of CC#CC[C@H](O)[C@H](O)[N+](=O)[O-], C6H9NO4 (gas phase, Å, at the energy minimum)**

20
CC#CC[C@H](O)[C@H](O)[N+](=O)[O-]
H -1.386 0.431 0.681
H 2.078 3.465 0.120
H -1.887 -1.580 -1.185
H 1.798 2.445 1.533
O 0.797 -0.793 1.769
O -0.948 -2.696 1.038
C 1.318 2.929 0.685
C -1.173 -0.982 -0.619
O -1.927 -0.302 0.359
C -0.268 -2.015 0.068
H 0.596 3.651 1.060
C 0.181 1.075 -0.855
H -1.210 0.386 -2.261
H 0.165 -2.711 -0.645
O 1.959 -1.288 0.001
C -0.464 -0.019 -1.578
C 0.669 1.929 -0.156
H -1.512 -2.048 1.481
N 0.943 -1.312 0.677
H 0.270 -0.565 -2.173

Rotational constants (GHz): 1.576, 0.889, 0.750